Bond strengths (calculated, isolated molecules, 298.15 K, some bonds left out, ±0.03 eV)

**CC(C1CCCCC1)C1(NC(=O)c2ccccc2)CN1**

| bond | radicals formed | bond dissociation enthalpy (eV) |
| --- | --- | --- |
| C-H | CC(C1CCCCC1)C1(NC(=O)c2cc[c]cc2)CN1 + [H] | 4.894 |
| C-H | CC(C1CCCCC1)C1(NC(=O)c2c[c]ccc2)CN1 + [H] | 4.891 |
| C-H | CC(C1CCCCC1)C1(NC(=O)c2[c]cccc2)CN1 + [H] | 4.781 |
| C-H | CC(C1CCCCC1)C1(NC(=O)c2ccccc2)[CH]N1 + [H] | 4.477 |
| C-H | [CH2]C(C1CCCCC1)C1(NC(=O)c2ccccc2)CN1 + [H] | 4.382 |
| C-C | CC(C1CCCCC1)C1(N[C]=O)CN1 + [c]1ccccc1 | 4.367 |
| C-N | CC([C]1CN1)C1CCCCC1 + [NH]C(=O)c1ccccc1 | 4.333 |
| C-H | CC(C1[CH]CCCC1)C1(NC(=O)c2ccccc2)CN1 + [H] | 4.288 |
| N-H | CC(C1CCCCC1)C1([N]C(=O)c2ccccc2)CN1 + [H] | 4.276 |
| C-H | CC(C1CC[CH]CC1)C1(NC(=O)c2ccccc2)CN1 + [H] | 4.263 |
| C-H | CC(C1C[CH]CCC1)C1(NC(=O)c2ccccc2)CN1 + [H] | 4.261 |
| C-H | CC([C]1CCCCC1)C1(NC(=O)c2ccccc2)CN1 + [H] | 4.145 |
| N-H | CC(C1CCCCC1)C1(NC(=O)c2ccccc2)C[N]1 + [H] | 4.099 |
| C-H | C[C](C1CCCCC1)C1(NC(=O)c2ccccc2)CN1 + [H] | 4.092 |
| C-C | C[CH]C1CCCCC1 + O=C(N[C]1CN1)c1ccccc1 | 3.981 |
| C-N | CC(C1CCCCC1)C1([NH])CN1 + O=[C]c1ccccc1 | 3.899 |
| C-C | [CH3] + O=C(NC1([CH]C2CCCCC2)CN1)c1ccccc1 | 3.656 |
| C-C | C[CH]C1(NC(=O)c2ccccc2)CN1 + [CH]1CCCCC1 | 3.604 |

**CC(C1CCCCCS1)N(O)C1CSCSC1**

| bond | radicals formed | bond dissociation enthalpy (eV) |
| --- | --- | --- |
| C-H | [CH2]C(C1CCCCCS1)N(O)C1CSCSC1 + [H] | 4.391 |
| C-H | CC(C1CCC[CH]CS1)N(O)C1CSCSC1 + [H] | 4.214 |
| C-H | CC(C1CC[CH]CCS1)N(O)C1CSCSC1 + [H] | 4.187 |
| C-H | CC(C1C[CH]CCCS1)N(O)C1CSCSC1 + [H] | 4.183 |
| C-H | CC(C1[CH]CCCCS1)N(O)C1CSCSC1 + [H] | 4.116 |
| C-H | C[C](C1CCCCCS1)N(O)C1CSCSC1 + [H] | 4.085 |
| C-H | CC(C1CCCCCS1)N(O)[C]1CSCSC1 + [H] | 4.001 |
| C-H | CC(C1CCCC[CH]S1)N(O)C1CSCSC1 + [H] | 3.991 |
| C-H | CC([C]1CCCCCS1)N(O)C1CSCSC1 + [H] | 3.919 |
| C-H | CC(C1CCCCCS1)N(O)C1CS[CH]SC1 + [H] | 3.894 |
| C-C | [CH3] + ON([CH]C1CCCCCS1)C1CSCSC1 | 3.519 |
| C-C | C[CH]N(O)C1CSCSC1 + [CH]1CCCCCS1 | 3.177 |
| O-H | CC(C1CCCCCS1)N([O])C1CSCSC1 + [H] | 3.166 |
| C-N | CC([N]O)C1CCCCCS1 + [CH]1CSCSC1 | 2.766 |
| C-N | C[CH]C1CCCCCS1 + O[N]C1CSCSC1 | 2.762 |
| N-O | CC([N]C1CSCSC1)C1CCCCCS1 + [OH] | 2.566 |